Calculated geometry (isolated molecules, Å, at the energy minimum)

FC(F)(F)c1ccc(-c2cc(Cl)[nH]n2)cc1, C10H6ClF3N2:

Rotational constants (GHz): 1.933, 0.157, 0.149

22
FC(F)(F)c1ccc(-c2cc(Cl)[nH]n2)cc1
F -1.79 1.34 -4.03
C -1.51 2.08 -2.95
F -2.66 2.66 -2.57
F -0.69 3.06 -3.33
C -0.93 1.25 -1.84
C -1.27 -0.09 -1.72
C -0.76 -0.84 -0.68
C 0.11 -0.26 0.26
C 0.65 -1.06 1.36
C 1.55 -0.66 2.38
C 1.72 -1.79 3.13
Cl 2.66 -2.08 4.52
N 0.98 -2.77 2.57
N 0.31 -2.35 1.49
C 0.44 1.09 0.12
C -0.07 1.84 -0.92
H -1.93 -0.54 -2.44
H -1.01 -1.89 -0.57
H 2.01 0.30 2.55
H 0.89 -3.72 2.89
H 1.11 1.55 0.83
H 0.20 2.88 -1.03

O=C(O[C@@H]1CCCCS1)[C@@H]1CCOCNC1, C11H19NO3S:

Rotational constants (GHz): 1.256, 0.200, 0.183

35
O=C(O[C@@H]1CCCCS1)[C@@H]1CCOCNC1
O -0.10 1.70 -0.21
C -0.25 0.51 -0.32
O 0.38 -0.40 0.45
C 1.23 0.13 1.47
C 2.61 0.40 0.94
C 3.54 0.93 2.03
C 3.71 -0.05 3.18
C 2.39 -0.36 3.86
S 1.20 -1.15 2.75
C -1.21 -0.16 -1.27
C -1.47 0.73 -2.49
C -1.95 -0.05 -3.71
O -2.81 -1.14 -3.42
C -3.85 -0.89 -2.48
N -3.51 -1.24 -1.13
C -2.51 -0.43 -0.48
H 0.78 1.04 1.86
H 2.53 1.14 0.13
H 3.01 -0.52 0.52
H 4.51 1.16 1.59
H 3.14 1.87 2.41
H 4.40 0.38 3.92
H 4.15 -0.98 2.82
H 2.52 -1.06 4.69
H 1.94 0.55 4.27
H -0.78 -1.11 -1.57
H -2.20 1.50 -2.21
H -0.57 1.27 -2.77
H -2.44 0.64 -4.41
H -1.10 -0.50 -4.22
H -4.15 0.16 -2.51
H -4.68 -1.51 -2.80
H -3.24 -2.22 -1.11
H -2.26 -0.90 0.47
H -2.95 0.55 -0.25

O=C(O[C@@H]1CCCCS1)[C@H]1CCOCNC1, C11H19NO3S:

Rotational constants (GHz): 1.328, 0.188, 0.185

35
O=C(O[C@@H]1CCCCS1)[C@H]1CCOCNC1
O -0.93 -1.41 -0.41
C -0.48 -0.56 0.30
O -0.56 0.76 0.04
C -1.24 1.11 -1.18
C -0.28 1.10 -2.35
C -0.97 1.48 -3.65
C -1.60 2.87 -3.61
C -2.64 2.99 -2.50
S -1.93 2.75 -0.86
C 0.31 -0.80 1.56
C -0.19 -2.05 2.28
C 0.67 -2.51 3.44
O 1.89 -3.05 2.98
C 2.98 -2.14 2.92
N 2.69 -0.86 2.34
C 1.81 -0.86 1.18
H -2.05 0.40 -1.35
H 0.53 1.80 -2.13
H 0.15 0.10 -2.43
H -1.75 0.74 -3.87
H -0.25 1.42 -4.47
H -2.08 3.08 -4.57
H -0.82 3.62 -3.45
H -3.44 2.27 -2.65
H -3.08 3.99 -2.48
H 0.18 0.08 2.20
H -0.25 -2.87 1.56
H -1.21 -1.87 2.64
H 0.85 -1.70 4.15
H 0.16 -3.31 3.97
H 3.38 -1.96 3.91
H 3.72 -2.66 2.32
H 2.38 -0.20 3.03
H 2.04 0.01 0.56
H 2.01 -1.75 0.59